Molecules relaxed and distorted, computed positions (Å). Atoms in the order of the SMILES, hydrogens last

NC(=O)CC(=O)CBr

0.907 eV higher:
Positions:
N1 -1.818 -0.962 1.033
C2 -1.103 -1.308 0.010
O3 -1.062 -2.455 -0.403
C4 -0.356 -0.097 -0.698
C5 0.506 0.748 0.244
O6 -0.020 1.239 1.276
C7 1.842 1.151 -0.212
Br8 1.902 1.951 -1.886
H9 -1.656 -0.056 1.528
H10 -2.236 -1.691 1.583
H11 0.331 -0.532 -1.425
H12 -1.023 0.437 -1.203
H13 2.482 0.106 -0.324
H14 2.350 1.759 0.523

Relaxed:
Positions:
N1 -1.816 -0.946 1.086
C2 -1.083 -1.316 0.010
O3 -1.051 -2.447 -0.430
C4 -0.333 -0.190 -0.695
C5 0.451 0.731 0.212
O6 -0.012 1.199 1.230
C7 1.867 1.061 -0.190
Br8 1.844 1.981 -1.899
H9 -1.629 -0.059 1.523
H10 -2.247 -1.682 1.617
H11 0.304 -0.644 -1.448
H12 -1.070 0.427 -1.214
H13 2.457 0.160 -0.336
H14 2.319 1.725 0.536

N#Cc1ccc(ON=O)cc1

Relaxed:
Positions:
N1 -2.810 1.679 2.687
C2 -2.041 1.182 1.979
C3 -1.092 0.566 1.098
C4 -1.302 -0.742 0.654
C5 -0.391 -1.332 -0.206
C6 0.734 -0.619 -0.605
O7 1.625 -1.266 -1.427
N8 2.081 -0.366 -2.525
O9 2.860 -0.912 -3.181
C10 0.963 0.677 -0.156
C11 0.039 1.272 0.689
H12 -2.180 -1.283 0.977
H13 -0.537 -2.338 -0.572
H14 1.854 1.206 -0.458
H15 0.198 2.280 1.046

1.844 eV higher:
Positions:
N1 -2.810 1.679 2.687
C2 -2.041 1.182 1.979
C3 -1.092 0.566 1.098
C4 -1.302 -0.742 0.654
C5 -0.391 -1.332 -0.206
C6 0.555 -0.490 -0.441
O7 1.625 -1.266 -1.427
N8 2.081 -0.366 -2.525
O9 2.860 -0.912 -3.181
C10 0.963 0.677 -0.156
C11 0.039 1.272 0.689
H12 -2.180 -1.283 0.977
H13 -0.537 -2.338 -0.572
H14 1.854 1.206 -0.458
H15 0.198 2.280 1.046

C=C[C@@H](C#CC)O/C=C/OC(F)(F)F

Relaxed:
Positions:
C1 0.438 1.530 -3.371
C2 -0.633 1.357 -2.604
C3 -0.652 0.572 -1.325
C4 0.661 0.092 -0.897
C5 1.732 -0.310 -0.516
C6 3.021 -0.797 -0.034
O7 -1.243 1.439 -0.346
C8 -1.626 0.870 0.818
C9 -1.499 -0.406 1.173
O10 -2.071 -0.787 2.393
C11 -1.205 -1.321 3.272
F12 -0.256 -0.463 3.645
F13 -0.582 -2.398 2.780
F14 -1.885 -1.687 4.343
H15 0.372 2.093 -4.290
H16 1.395 1.113 -3.096
H17 -1.592 1.779 -2.878
H18 -1.324 -0.288 -1.446
H19 2.965 -1.024 1.029
H20 3.307 -1.704 -0.562
H21 3.797 -0.050 -0.186
H22 -2.097 1.581 1.481
H23 -1.025 -1.194 0.613

1.344 eV higher:
Positions:
C1 0.447 1.491 -3.361
C2 -0.593 1.319 -2.622
C3 -0.651 0.570 -1.278
C4 0.638 0.109 -0.893
C5 1.743 -0.329 -0.538
C6 3.037 -0.800 -0.036
O7 -1.253 1.420 -0.360
C8 -1.590 0.905 0.845
C9 -1.549 -0.504 1.187
O10 -2.068 -0.784 2.423
C11 -1.133 -1.366 3.293
F12 -0.263 -0.466 3.646
F13 -0.549 -2.410 2.788
F14 -1.903 -1.702 4.362
H15 0.386 2.065 -4.324
H16 1.455 1.137 -3.084
H17 -1.518 1.783 -2.874
H18 -1.291 -0.271 -1.451
H19 2.998 -1.050 1.002
H20 3.278 -1.690 -0.498
H21 3.768 0.076 -0.243
H22 -2.111 1.615 1.490
H23 -1.072 -1.145 0.647